Reaction enthalpies from bond strengths, calculated (isolated molecules, 298.15 K, bond dissociation enthalpies in kcal/mol, ±0.5 kcal/mol)

3-acetylpyridine (CC(=O)c1cccnc1) + bromine (BrBr) -> CC(=O)c1cnccc1Br + hydrogen bromide (Br): ΔH -5.7 kcal/mol
  broken: C-H in 3-acetylpyridine (CC(=O)c1cccnc1) 111.8, Br-Br in bromine (BrBr) 46.0
  formed: C-Br in CC(=O)c1cnccc1Br 76.3, H-Br in hydrogen bromide (Br) 87.2